Calculated binding of pairs of molecules (isolated molecules, best geometry found, against the relaxed molecules far apart, ±0.1 kcal/mol)

pair: binding energy (kcal/mol)
OCC1=CC1 with Clc1ccccc1: 3.9